Calculated positions (Å), a molecule relaxed and distorted. Atoms in the order of the SMILES, hydrogens last

CO/C(Cc1ccco1)=N\COC(C)=O:

0.534 eV higher:
28
positions
C -0.745 -1.096 -2.786
O -1.346 -0.762 -1.536
C -1.001 0.394 -0.916
C -0.004 1.314 -1.560
C 1.375 0.798 -1.318
C 1.909 0.023 -0.341
C 3.299 -0.114 -0.665
C 3.494 0.585 -1.807
O 2.326 1.149 -2.229
N -1.460 0.674 0.231
C -2.280 -0.311 0.879
O -2.254 -0.066 2.288
C -1.020 -0.437 2.842
C -1.102 0.022 4.328
O -0.179 -0.938 2.324
H 0.341 -1.093 -2.716
H -1.074 -0.415 -3.570
H -1.093 -2.097 -3.014
H -0.136 2.294 -1.105
H -0.170 1.411 -2.633
H 1.377 -0.385 0.504
H 4.047 -0.658 -0.116
H 4.354 0.774 -2.423
H -3.323 -0.199 0.596
H -1.942 -1.328 0.688
H -0.244 -0.409 4.833
H -1.047 1.108 4.377
H -2.027 -0.286 4.806

Relaxed:
28
positions
C -0.745 -1.096 -2.786
O -1.346 -0.762 -1.536
C -1.001 0.394 -0.916
C -0.004 1.314 -1.560
C 1.375 0.798 -1.318
C 1.909 0.023 -0.341
C 3.299 -0.114 -0.665
C 3.494 0.585 -1.807
O 2.326 1.149 -2.229
N -1.460 0.674 0.231
C -2.280 -0.311 0.879
O -2.254 -0.066 2.288
C -1.095 -0.393 2.888
C -1.102 0.022 4.328
O -0.179 -0.938 2.324
H 0.341 -1.093 -2.716
H -1.074 -0.415 -3.570
H -1.093 -2.097 -3.014
H -0.136 2.294 -1.105
H -0.170 1.411 -2.633
H 1.377 -0.385 0.504
H 4.047 -0.658 -0.116
H 4.354 0.774 -2.423
H -3.323 -0.199 0.596
H -1.942 -1.328 0.688
H -0.244 -0.409 4.833
H -1.047 1.108 4.377
H -2.027 -0.286 4.806